Isomers, calculated (isolated molecules, 298.15 K, machine-learned potential, ±1 kJ/mol):

**C5H9ClO2**

isomer: enthalpy above the lowest of these (kJ/mol)
OCC/C=C\OCCl: 1
OCC/C=C/OCCl: 0

**C14H23NO3S**

COC(=O)/C=C\[C@@]12CCOC[C@H]1N(C(C)C)CSC2: 17
COC(=O)/C=C\[C@@]12CCOC[C@@H]1N(C(C)C)CSC2: 12
COC(=O)/C=C/[C@@]12CCOC[C@@H]1N(C(C)C)CSC2: 1
COC(=O)/C=C/[C@@]12CCOC[C@H]1N(C(C)C)CSC2: 0

**C10H18F3NO**

CN(C)[C@@H]1CCC[C@@H](COC(F)(F)F)C1: 7
CN(C)[C@@H]1CCC[C@H](COC(F)(F)F)C1: 0

**C6H7F3N2O**

C/N=C(\CCC#N)OC(F)(F)F: 2
C/N=C(/CCC#N)OC(F)(F)F: 0